## Electron affinities of radicals (calculated, gas phase, 298.15 K, ±2 kJ/mol)

radical,anion,electron affinity (kJ/mol)
CC(C)([S])CC(F)(F)F,CC(C)([S-])CC(F)(F)F,243